**Computed acidities (isolated molecules, 298.15 K, from a machine-learned potential, ±2 kJ/mol)**

**NCc1cc(S)[nH]n1**

ion formed           atom  deprotonation enthalpy (kJ/mol)
NCc1cc([S-])[nH]n1   S     1382
NCc1cc(S)[n-]n1      N     1439
[NH-]Cc1cc(S)[nH]n1  N     1640

**CS(=O)NCC(=O)O**

ion formed           atom  deprotonation enthalpy (kJ/mol)
CS(=O)NCC(=O)[O-]    O     1386
CS(=O)[N-]CC(=O)O    N     1411
CS(=O)N[CH-]C(=O)O   C     1475
[CH2-]S(=O)NCC(=O)O  C     1487

**N#Cc1c[nH]c(O)n1**

ion formed           atom  deprotonation enthalpy (kJ/mol)
N#Cc1c[n-]c(O)n1     N     1376
N#Cc1c[nH]c([O-])n1  O     1378

**CCC1(C#N)CCNC1**

ion formed         atom  deprotonation enthalpy (kJ/mol)
CCC1(C#N)CC[N-]C1  N     1573

**NCC1C=CC(C(F)F)C=C1**

ion formed               atom  deprotonation enthalpy (kJ/mol)
[NH-]CC1C=CC(C(F)F)C=C1  N     1619

**NC(=O)C1NC(=O)NC1=O**

ion formed                    atom  deprotonation enthalpy (kJ/mol)
NC(=O)C1NC(=O)[N-]C1=O        N     1391
NC(=O)[c-]1[nH]c(=O)[nH]c1=O  C     1395
NC(=O)C1[N-]C(=O)NC1=O        N     1424
[NH-]C(=O)C1NC(=O)NC1=O       N     1449

**CC(=O)OC1CCC([SiH3])C1=O**

ion formed                     atom  deprotonation enthalpy (kJ/mol)
CC(=O)OC1CC[C-]([SiH3])C1=O    C     1449
CC(=O)O[C-]1CCC([SiH3])C1=O    C     1478
[CH2-]C(=O)OC1CCC([SiH3])C1=O  C     1511